Tautomeric equilibria, calculated (gas phase, 298.15 K, machine-learned potential, ±0.4 kcal/mol)

tautomer A: tautomer B; ΔH (A to B) (kcal/mol); ΔG (A to B) (kcal/mol)
C=CC(O)=CCC#N: C=CC(=O)CCC#N; -9.6; -10.2